Proton affinities (calculated, gas phase, 298.15 K, ±0.02 eV)

NCCC(O)C(O)CF:

| ion formed | atom | proton affinity (eV) |
| --- | --- | --- |
| [NH3+]CCC(O)C(O)CF | N | 9.950 |

Nc1ccc(CC(O)C(O)[N+](=O)[O-])cc1:

| ion formed | atom | proton affinity (eV) |
| --- | --- | --- |
| [NH3+]c1ccc(CC(O)C(O)[N+](=O)[O-])cc1 | N | 9.085 |
| Nc1ccc(CC([OH2+])C(O)[N+](=O)[O-])cc1 | O | 8.609 |
| Nc1ccc(CC(O)C([OH2+])[N+](=O)[O-])cc1 | O | 8.167 |

O=C(O)C(O)C(O)CB(O)O:

| ion formed | atom | proton affinity (eV) |
| --- | --- | --- |
| OB(O)CC(O)C(O)C(O)=[OH+] | O | 8.855 |
| O=C(O)C(O)C(O)CB(O)[OH2+] | O | 8.797 |

O=C(O)C(O)C(O)CC(F)F:

| ion formed | atom | proton affinity (eV) |
| --- | --- | --- |
| O=C(O)C(O)C([OH2+])CC(F)F | O | 8.533 |
| OC(=[OH+])C(O)C(O)CC(F)F | O | 8.495 |
| O=C(O)C([OH2+])C(O)CC(F)F | O | 8.174 |